Calculated vibrations (isolated molecules, harmonic)

c1ccc([C@H]2CC[C@@H]2C2CCC2)cc1, C14H18:

Frequencies (harmonic, cm-1): 28, 43, 62, 112, 125, 154, 201, 254, 323, 327, 369, 411, 445, 529, 546, 626, 627, 665, 710, 753, 769, 782, 797, 856, 868, 909, 916, 924, 936, 945, 957, 972, 986, 999, 1003, 1005, 1019, 1049, 1050, 1067, 1094, 1118, 1142, 1171, 1186, 1199, 1203, 1220, 1225, 1238, 1250, 1256, 1258, 1262, 1266, 1269, 1283, 1290, 1317, 1328, 1351, 1393, 1425, 1481, 1487, 1488, 1490, 1509, 1517, 1534, 1630, 1653, 3019, 3029, 3040, 3049, 3054, 3055, 3064, 3066, 3110, 3113, 3114, 3127, 3129, 3168, 3169, 3184, 3193, 3205
Zero-point energy: 745 kJ/mol
Entropy at 298.15 K (vibrations below 60 cm^-1 counted as 60): 465.1 J/(mol K)
Rotational constants (GHz): 1.084, 0.446, 0.365

C=C(C)CC(=O)/C=C\[C@H]1CO1, C9H12O2:

Frequencies (harmonic, cm-1): 24, 27, 60, 67, 134, 165, 180, 230, 310, 328, 369, 410, 437, 499, 510, 655, 696, 766, 788, 817, 846, 865, 902, 919, 949, 951, 995, 1013, 1038, 1072, 1092, 1131, 1134, 1159, 1174, 1234, 1257, 1269, 1292, 1319, 1364, 1421, 1451, 1468, 1474, 1490, 1500, 1526, 1673, 1701, 1742, 3034, 3052, 3095, 3110, 3114, 3133, 3144, 3157, 3187, 3204, 3214, 3233
Zero-point energy: 500 kJ/mol
Entropy at 298.15 K (vibrations below 60 cm^-1 counted as 60): 454.7 J/(mol K)
Rotational constants (GHz): 2.759, 0.474, 0.454

COC(=O)c1nsc([N+](=O)[O-])n1, C4H3N3O4S:

Frequencies (harmonic, cm-1): 23, 56, 101, 109, 154, 181, 200, 261, 300, 333, 403, 463, 513, 540, 641, 713, 750, 806, 812, 836, 859, 942, 1031, 1166, 1186, 1211, 1250, 1358, 1372, 1445, 1489, 1498, 1507, 1539, 1618, 1808, 3070, 3154, 3191
Zero-point energy: 233 kJ/mol
Entropy at 298.15 K (vibrations below 60 cm^-1 counted as 60): 438.7 J/(mol K)
Rotational constants (GHz): 2.190, 0.454, 0.377

C=CCOP(=O)(O)O, C3H7O4P:

Frequencies (harmonic, cm-1): 28, 66, 126, 174, 206, 230, 251, 362, 390, 438, 469, 516, 565, 581, 854, 921, 945, 949, 969, 1011, 1041, 1048, 1061, 1077, 1144, 1286, 1319, 1332, 1426, 1455, 1511, 1704, 3036, 3082, 3161, 3172, 3259, 3856, 3858
Zero-point energy: 292 kJ/mol
Entropy at 298.15 K (vibrations below 60 cm^-1 counted as 60): 401.3 J/(mol K)
Rotational constants (GHz): 3.548, 1.033, 0.975

C[Si](C)(C)[C@H](N)[C@H]([P@](CB(O)O)c1nnc[nH]1)[Si](C)(C)C, C11H28BN4O2PSi2:

Frequencies (harmonic, cm-1): 28, 36, 46, 52, 56, 67, 78, 89, 96, 101, 115, 128, 145, 148, 151, 157, 167, 175, 184, 191, 196, 207, 215, 219, 226, 230, 235, 251, 255, 273, 296, 303, 327, 346, 360, 377, 419, 455, 485, 529, 548, 582, 591, 610, 641, 657, 669, 677, 684, 689, 693, 695, 701, 707, 716, 747, 758, 760, 772, 782, 813, 818, 833, 836, 854, 859, 864, 868, 870, 878, 941, 959, 986, 1005, 1025, 1027, 1037, 1059, 1078, 1108, 1120, 1126, 1154, 1204, 1208, 1270, 1281, 1284, 1287, 1292, 1294, 1300, 1322, 1354, 1384, 1399, 1433, 1443, 1455, 1459, 1460, 1464, 1465, 1467, 1472, 1474, 1478, 1480, 1481, 1486, 1488, 1533, 1650, 2983, 3009, 3012, 3021, 3022, 3023, 3023, 3025, 3032, 3088, 3094, 3098, 3099, 3100, 3100, 3106, 3109, 3111, 3113, 3125, 3132, 3140, 3276, 3465, 3558, 3669, 3845, 3852
Zero-point energy: 1050 kJ/mol
Entropy at 298.15 K (vibrations below 60 cm^-1 counted as 60): 773.1 J/(mol K)
Rotational constants (GHz): 0.279, 0.195, 0.188

C[Si](C)(C)[C@H](N)[C@H]([P@@](CB(O)O)c1nnc[nH]1)[Si](C)(C)C, C11H28BN4O2PSi2:

Frequencies (harmonic, cm-1): 27, 29, 44, 55, 63, 81, 85, 94, 102, 120, 131, 140, 144, 150, 158, 164, 172, 175, 184, 190, 194, 202, 205, 212, 225, 233, 239, 245, 258, 272, 283, 296, 306, 349, 356, 381, 453, 459, 514, 536, 560, 611, 616, 634, 650, 662, 677, 682, 686, 693, 696, 699, 704, 707, 727, 740, 752, 766, 775, 780, 803, 806, 825, 842, 856, 860, 864, 866, 872, 877, 933, 962, 968, 1004, 1024, 1029, 1049, 1068, 1100, 1102, 1121, 1145, 1148, 1212, 1260, 1280, 1283, 1287, 1289, 1291, 1296, 1300, 1324, 1364, 1384, 1399, 1410, 1453, 1454, 1456, 1459, 1461, 1466, 1469, 1472, 1473, 1478, 1478, 1481, 1491, 1500, 1540, 1648, 2951, 3021, 3023, 3025, 3027, 3028, 3028, 3038, 3050, 3096, 3098, 3100, 3103, 3104, 3104, 3108, 3118, 3123, 3124, 3130, 3137, 3141, 3274, 3488, 3552, 3577, 3839, 3878
Zero-point energy: 1052 kJ/mol
Entropy at 298.15 K (vibrations below 60 cm^-1 counted as 60): 766.1 J/(mol K)
Rotational constants (GHz): 0.307, 0.176, 0.147